# Computed effects of one substituent (gas phase, 298.15 K, from a machine-learned potential, ±0.03 eV)

## Deprotonation enthalpy

| substituent | molecule | product | deprotonation enthalpy (eV) |
| --- | --- | --- | --- |
| methylsulfonyl | CN(C)CC(=O)OC(=O)CS(C)(=O)=O | CN(C)[CH-]C(=O)OC(=O)CS(C)(=O)=O | 14.943 |
| trifluoromethoxy | CN(C)CC(=O)OC(=O)COC(F)(F)F | CN(C)[CH-]C(=O)OC(=O)COC(F)(F)F | 15.011 |
| amino | CN(C)CC(=O)OC(=O)CN | CN(C)[CH-]C(=O)OC(=O)CN | 15.256 |
| 2-furyl | CN(C)CC(=O)OC(=O)Cc1ccco1 | CN(C)[CH-]C(=O)OC(=O)Cc1ccco1 | 15.284 |
| H | CC(=O)OC(=O)CN(C)C | CC(=O)OC(=O)[CH-]N(C)C | 15.326 |
| tert-butyl | CN(C)CC(=O)OC(=O)CC(C)(C)C | CN(C)[CH-]C(=O)OC(=O)CC(C)(C)C | 15.393 |

## Proton affinity

| substituent | molecule | product | proton affinity (eV) |
| --- | --- | --- | --- |
| chloro | O=C(O)N(Cl)c1ccc(F)cc1 | OC(=[OH+])N(Cl)c1ccc(F)cc1 | 8.723 |
| H | O=C(O)Nc1ccc(F)cc1 | OC(=[OH+])Nc1ccc(F)cc1 | 8.745 |
| hydroxymethyl | O=C(O)N(CO)c1ccc(F)cc1 | OCN(C(O)=[OH+])c1ccc(F)cc1 | 8.894 |
| 2-thienyl | O=C(O)N(c1ccc(F)cc1)c1cccs1 | OC(=[OH+])N(c1ccc(F)cc1)c1cccs1 | 8.981 |
| oxiranyl | O=C(O)N(c1ccc(F)cc1)C1CO1 | OC(=[OH+])N(c1ccc(F)cc1)C1CO1 | 9.006 |
| 2-furyl | O=C(O)N(c1ccc(F)cc1)c1ccco1 | OC(=[OH+])N(c1ccc(F)cc1)c1ccco1 | 9.035 |
| ethyl | CCN(C(=O)O)c1ccc(F)cc1 | CCN(C(O)=[OH+])c1ccc(F)cc1 | 9.135 |
| benzyl | O=C(O)N(Cc1ccccc1)c1ccc(F)cc1 | OC(=[OH+])N(Cc1ccccc1)c1ccc(F)cc1 | 9.181 |
| tert-butyl | CC(C)(C)N(C(=O)O)c1ccc(F)cc1 | CC(C)(C)N(C(O)=[OH+])c1ccc(F)cc1 | 9.228 |

| substituent | molecule | product | proton affinity (eV) |
| --- | --- | --- | --- |
| nitro | O=[N+]([O-])c1nc2ccc(C(F)(F)F)cc2[nH]1 | O=[N+]([O-])c1[nH]c2cc(C(F)(F)F)ccc2[nH+]1 | 8.926 |
| cyano | N#Cc1nc2ccc(C(F)(F)F)cc2[nH]1 | N#Cc1[nH]c2cc(C(F)(F)F)ccc2[nH+]1 | 9.004 |
| fluoro | Fc1nc2ccc(C(F)(F)F)cc2[nH]1 | Fc1[nH]c2cc(C(F)(F)F)ccc2[nH+]1 | 9.140 |
| trifluoromethyl | FC(F)(F)c1ccc2nc(C(F)(F)F)[nH]c2c1 | FC(F)(F)c1ccc2[nH+]c(C(F)(F)F)[nH]c2c1 | 9.141 |
| formyl | O=Cc1nc2ccc(C(F)(F)F)cc2[nH]1 | O=Cc1[nH]c2cc(C(F)(F)F)ccc2[nH+]1 | 9.193 |
| carbamoyl | NC(=O)c1nc2ccc(C(F)(F)F)cc2[nH]1 | NC(=O)c1[nH]c2cc(C(F)(F)F)ccc2[nH+]1 | 9.206 |
| chloro | FC(F)(F)c1ccc2nc(Cl)[nH]c2c1 | FC(F)(F)c1ccc2[nH+]c(Cl)[nH]c2c1 | 9.341 |
| acetyl | CC(=O)c1nc2ccc(C(F)(F)F)cc2[nH]1 | CC(=O)c1[nH]c2cc(C(F)(F)F)ccc2[nH+]1 | 9.342 |
| bromo | FC(F)(F)c1ccc2nc(Br)[nH]c2c1 | FC(F)(F)c1ccc2[nH+]c(Br)[nH]c2c1 | 9.406 |
| mercapto | FC(F)(F)c1ccc2nc(S)[nH]c2c1 | FC(F)(F)c1ccc2[nH+]c(S)[nH]c2c1 | 9.504 |
| H | FC(F)(F)c1ccc2nc[nH]c2c1 | FC(F)(F)c1ccc2[nH+]c[nH]c2c1 | 9.559 |
| methoxycarbonyl | COC(=O)c1nc2ccc(C(F)(F)F)cc2[nH]1 | COC(=O)c1[nH]c2cc(C(F)(F)F)ccc2[nH+]1 | 9.567 |
| methylthio | CSc1nc2ccc(C(F)(F)F)cc2[nH]1 | CSc1[nH]c2cc(C(F)(F)F)ccc2[nH+]1 | 9.656 |
| methyl | Cc1nc2ccc(C(F)(F)F)cc2[nH]1 | Cc1[nH]c2cc(C(F)(F)F)ccc2[nH+]1 | 9.750 |
| cyclopropyl | FC(F)(F)c1ccc2nc(C3CC3)[nH]c2c1 | FC(F)(F)c1ccc2[nH+]c(C3CC3)[nH]c2c1 | 9.817 |
| ethyl | CCc1nc2ccc(C(F)(F)F)cc2[nH]1 | CCc1[nH]c2cc(C(F)(F)F)ccc2[nH+]1 | 9.826 |
| isopropyl | CC(C)c1nc2ccc(C(F)(F)F)cc2[nH]1 | CC(C)c1[nH]c2cc(C(F)(F)F)ccc2[nH+]1 | 9.862 |
| aminomethyl | NCc1nc2ccc(C(F)(F)F)cc2[nH]1 | NCc1[nH]c2cc(C(F)(F)F)ccc2[nH+]1 | 9.865 |
| tert-butyl | CC(C)(C)c1nc2ccc(C(F)(F)F)cc2[nH]1 | CC(C)(C)c1[nH]c2cc(C(F)(F)F)ccc2[nH+]1 | 9.907 |
| dimethylamino | CN(C)c1nc2ccc(C(F)(F)F)cc2[nH]1 | CN(C)c1[nH]c2cc(C(F)(F)F)ccc2[nH+]1 | 10.023 |